Reaction energies, computed (gas phase, 298.15 K, ±3 kJ/mol):

reaction: reaction enthalpy (kJ/mol) | ΔG (kJ/mol) | log10 K
C#CC1CC(N)OC1=O + [H][H] → C=CC1CC(N)OC1=O: -179.8 | -141.9 | 24.9
C#CC1CC(N)OC1=O + ClCl → C#CC1CC(N)(Cl)OC1=O + Cl: -129.0 | -126.5 | 22.2
C#CC1CC(N)OC1=O + C → C#C + CC1CC(N)OC1=O: 12.5 | 12.8 | -2.2
C#CC1CC(N)OC1=O + ClCl → C#CC1(Cl)CC(N)OC1=O + Cl: -105.4 | -102.3 | 17.9
NCC1CSCS1 + ClCl → NC(Cl)C1CSCS1 + Cl: -148.0 | -143.4 | 25.1
NCC1CSCS1 + ClCl → NCC1CSC(Cl)S1 + Cl: -121.3 | -118.7 | 20.8
NCC1CSCS1 + C → CC1CSCS1 + CN: 21.4 | 12.8 | -2.2
NCC1CSCS1 + OO → NCC1CS(=O)CS1 + O: -220.8 | -214.8 | 37.6
Nc1c[nH]c(O)n1 + ClCl → Nc1nc(O)[nH]c1Cl + Cl: -110.6 | -109.6 | 19.2
Nc1c[nH]c(O)n1 + O[N+](=O)[O-] → Nc1nc(O)[nH]c1[N+](=O)[O-] + O: -155.9 | -148.1 | 25.9
C=CC(N=C=O)N(C)C + BrBr → CN(C)C(N=C=O)C(Br)CBr: -115.5 | -66.8 | 11.7
C=CC(N=C=O)N(C)C + Cl → CC(Cl)C(N=C=O)N(C)C: -71.7 | -26.4 | 4.6
C=CC(N=C=O)N(C)C + ClCl → C=CC(Cl)(N=C=O)N(C)C + Cl: -128.8 | -126.4 | 22.1
C=CC(N=C=O)N(C)C + O → CN(C)C(CCO)N=C=O: -40.3 | 5.2 | -0.9
CCOCOC(C)=O + O → CC(=O)O + CCOCO: 4.5 | -1.5 | 0.3
CCOCOC(C)=O + C → CC + COCOC(C)=O: 26.6 | 21.6 | -3.8
CCOCOC(C)=O + C → CC + CCOCOC=O: 43.8 | 41.8 | -7.3
CCOCOC(C)=O + ClCl → CCOCOC(=O)CCl + Cl: -95.8 | -92.5 | 16.2
C[N+](C)([O-])CCC(=O)O + CO → COC(=O)CC[N+](C)(C)[O-] + O: 0.2 | 2.7 | -0.5
C[N+](C)([O-])CCC(=O)O + C → CCC[N+](C)(C)[O-] + O=CO: 66.7 | 54.1 | -9.5
C[N+](C)([O-])CCC(=O)O → CC[N+](C)(C)[O-] + O=C=O: -3.7 | -51.9 | 9.1
C[N+](C)([O-])CCC(=O)O + CN → CNC(=O)CC[N+](C)(C)[O-] + O: -22.5 | -22.1 | 3.9
O=S(=O)(CCO)NCF + ClCl → O=S(=O)(CC(O)Cl)NCF + Cl: -120.5 | -119.0 | 20.9
O=S(=O)(CCO)NCF + C → CCS(=O)(=O)NCF + CO: 25.8 | 14.7 | -2.6
O=S(=O)(CCO)NCF → O=CCS(=O)(=O)NCF + [H][H]: 87.7 | 50.5 | -8.8
O=S(=O)(CCO)NCF + C → CCO + CS(=O)(=O)NCF: 18.2 | 6.6 | -1.2
C=CCNC(=O)NOC + C → C=CC + CNC(=O)NOC: 15.3 | 5.0 | -0.9
C=CCNC(=O)NOC + C=CC=C → CONC(=O)NCC1CC=CCC1: -169.3 | -105.3 | 18.4
C=CCNC(=O)NOC + O → CONC(=O)NCCCO: -41.2 | 6.0 | -1.0
C=CCNC(=O)NOC + O → C=CCN + CONC(=O)O: 34.7 | 31.0 | -5.4
NC1=CC(=O)OC1=O + [H][H] → NC1CC(=O)OC1=O: -63.9 | -25.6 | 4.5
NC1=CC(=O)OC1=O + Br → NC1C(=O)OC(=O)C1Br: 9.5 | 57.3 | -10.0
NC1=CC(=O)OC1=O + O → NC1(O)CC(=O)OC1=O: -9.9 | 40.2 | -7.0
NC1=CC(=O)OC1=O + O → NC1C(=O)OC(=O)C1O: 23.0 | 71.9 | -12.6
ONc1cnnnc1 + O[N+](=O)[O-] → O=[N+]([O-])c1nnncc1NO + O: -108.0 | -101.0 | 17.7
ONc1cnnnc1 + ClCl → ONc1cnnnc1Cl + Cl: -127.3 | -124.3 | 21.8
C=C(C)C(CCF)N=O + Cl → CC(C)(Cl)C(CCF)N=O: -65.6 | -17.1 | 3.0
C=C(C)C(CCF)N=O + C → C=CC(CCF)N=O + CC: 24.7 | 20.1 | -3.5
C=C(C)C(CCF)N=O + Br → CC(CBr)C(CCF)N=O: -60.5 | -11.4 | 2.0
C=C(C)C(CCF)N=O + Cl → CC(CCl)C(CCF)N=O: -47.9 | -2.6 | 0.5
N#Cn1nccn1 + ClCl → N#Cn1ncc(Cl)n1 + Cl: -103.0 | -103.0 | 18.0
N#Cn1nccn1 + O[N+](=O)[O-] → N#Cn1ncc([N+](=O)[O-])n1 + O: -80.0 | -77.0 | 13.5
N#Cn1nccn1 + O → NC(=O)n1nccn1: -160.1 | -115.5 | 20.2